Distorted molecules: calculated positions (Å), relaxed positions (Å), forces (eV/Å, ±0.009) and work on the way back, half of force times distance (eV); atoms in the order of the SMILES, hydrogens last

O=C(O)C[C@H]1C=C[C@@H](c2ccncc2)C=C1

O1: at (-2.324, 3.073, 2.244); relaxed (-2.369, 3.008, 2.328); force (-0.317, -0.590, 0.912); work (0.065)
C2: at (-1.172, 2.841, 2.522); relaxed (-1.184, 2.827, 2.433); force (0.017, 1.494, -2.845); work (0.116)
O3: at (-0.337, 3.862, 2.787); relaxed (-0.324, 3.816, 2.752); force (-0.059, 1.670, 0.964); work (-0.056)
C4: at (-0.482, 1.532, 2.121); relaxed (-0.475, 1.512, 2.263); force (1.553, 3.571, 10.483); work (0.714)
C5: at (-1.321, 0.642, 1.639); relaxed (-1.350, 0.440, 1.609); force (-6.634, -11.568, -2.208); work (1.298)
C6: at (-1.688, 0.832, 0.215); relaxed (-1.669, 0.793, 0.187); force (0.184, -0.789, -1.596); work (0.039)
C7: at (-1.357, 0.031, -0.851); relaxed (-1.354, 0.027, -0.858); force (1.660, -1.917, 9.923); work (-0.028)
C8: at (-0.635, -1.320, -0.658); relaxed (-0.644, -1.293, -0.751); force (-2.519, 2.957, -10.902); work (0.558)
C9: at (0.728, -1.223, -1.532); relaxed (0.646, -1.278, -1.550); force (-9.374, -9.096, -3.194); work (0.663)
C10: at (0.877, -2.209, -2.610); relaxed (0.865, -2.156, -2.604); force (4.279, 3.615, 0.558); work (0.072)
C11: at (2.192, -2.075, -3.299); relaxed (2.073, -2.102, -3.294); force (-2.917, 0.031, 1.828); work (0.178)
N12: at (3.166, -1.182, -3.055); relaxed (3.055, -1.248, -3.005); force (-1.588, 1.433, 3.355); work (0.125)
C13: at (2.889, -0.354, -1.895); relaxed (2.835, -0.406, -1.989); force (-2.323, -4.900, -3.465); work (0.353)
C14: at (1.657, -0.520, -1.141); relaxed (1.667, -0.382, -1.242); force (9.998, 7.640, 0.887); work (0.532)
C15: at (-0.419, -1.701, 0.556); relaxed (-0.371, -1.668, 0.678); force (1.371, -1.203, 13.299); work (0.824)
C16: at (-0.725, -1.037, 1.781); relaxed (-0.683, -0.898, 1.719); force (-2.314, 5.847, -15.498); work (0.838)
H17: at (-0.838, 4.759, 2.854); relaxed (-0.858, 4.611, 2.871); force (0.823, -2.618, -0.231); work (0.184)
H18: at (-0.095, 1.065, 3.218); relaxed (-0.161, 1.194, 3.260); force (-0.774, 1.329, -2.244); work (0.064)
H19: at (0.389, 1.619, 1.687); relaxed (0.438, 1.676, 1.689); force (4.290, 1.111, -2.701); work (0.134)
H20: at (-2.280, 0.342, 2.276); relaxed (-2.288, 0.417, 2.174); force (1.646, 1.712, -1.156); work (0.117)
H21: at (-2.237, 1.749, 0.087); relaxed (-2.189, 1.729, 0.026); force (-0.107, 0.299, -0.593); work (0.013)
H22: at (-1.548, 0.289, -1.725); relaxed (-1.611, 0.355, -1.858); force (-1.862, 2.227, -7.702); work (0.644)
H23: at (-1.357, -2.115, -1.199); relaxed (-1.279, -2.065, -1.199); force (1.645, 1.415, 0.716); work (0.100)
H24: at (0.134, -2.879, -2.953); relaxed (0.109, -2.875, -2.890); force (-0.554, -0.512, -0.078); work (0.003)
H25: at (2.361, -2.792, -4.046); relaxed (2.257, -2.779, -4.117); force (0.472, -0.648, -1.179); work (0.013)
H26: at (3.684, 0.265, -1.725); relaxed (3.641, 0.282, -1.764); force (1.428, 1.786, 0.949); work (-0.034)
H27: at (1.597, 0.311, -0.473); relaxed (1.551, 0.326, -0.431); force (-0.627, -0.083, 1.170); work (0.038)
H28: at (0.152, -2.590, 0.779); relaxed (0.117, -2.621, 0.841); force (-0.091, -0.650, -0.434); work (-0.002)
H29: at (-0.530, -1.269, 2.619); relaxed (-0.445, -1.242, 2.720); force (2.697, -3.564, 10.981); work (0.621)

Sum of the work: 8.186 eV. Energy above the relaxed shape: 7.754 eV

O=C(O)N(Cl)c1ccc(C(F)(F)F)cc1

O1: at (4.429, -0.552, 0.317); relaxed (4.431, -0.515, 0.332); force (1.895, -0.228, -0.050); work (-0.003)
C2: at (3.343, -0.128, 0.317); relaxed (3.288, -0.152, 0.343); force (-4.885, 1.160, 0.733); work (0.130)
O3: at (2.830, 0.926, 1.112); relaxed (2.822, 0.881, 1.074); force (0.109, -1.796, -1.940); work (0.077)
N4: at (2.223, -0.696, -0.417); relaxed (2.270, -0.715, -0.398); force (4.528, 0.510, 0.727); work (0.108)
Cl5: at (2.723, -2.127, -1.142); relaxed (2.685, -2.129, -1.231); force (-0.267, -0.664, -0.465); work (0.026)
C6: at (0.903, -0.415, -0.284); relaxed (0.885, -0.410, -0.282); force (-1.424, 2.943, -0.864); work (0.019)
C7: at (0.016, -1.376, 0.022); relaxed (-0.019, -1.405, 0.069); force (-3.466, -3.001, 1.641); work (0.143)
C8: at (-1.416, -1.111, 0.191); relaxed (-1.370, -1.101, 0.174); force (3.501, 1.209, -1.262); work (0.097)
C9: at (-1.759, 0.214, -0.084); relaxed (-1.805, 0.196, -0.063); force (-4.556, -3.372, 2.052); work (0.157)
C10: at (-3.264, 0.558, 0.050); relaxed (-3.263, 0.537, 0.018); force (0.672, 0.679, -1.350); work (0.015)
F11: at (-3.799, 0.633, -1.225); relaxed (-3.818, 0.621, -1.200); force (0.219, 0.001, 1.569); work (0.018)
F12: at (-3.422, 1.818, 0.604); relaxed (-3.459, 1.720, 0.612); force (-0.306, -2.106, -0.396); work (0.107)
F13: at (-3.966, -0.396, 0.711); relaxed (-3.957, -0.375, 0.702); force (0.582, 1.546, -0.374); work (0.021)
C14: at (-0.897, 1.158, -0.402); relaxed (-0.899, 1.189, -0.421); force (2.216, 3.838, -1.442); work (0.071)
C15: at (0.443, 0.922, -0.582); relaxed (0.448, 0.886, -0.543); force (-0.766, -3.615, 1.458); work (0.092)
H16: at (3.575, 1.204, 1.616); relaxed (3.590, 1.211, 1.553); force (0.983, 0.498, 0.725); work (-0.014)
H17: at (0.340, -2.426, 0.251); relaxed (0.332, -2.410, 0.252); force (-0.106, 1.231, -0.400); work (0.010)
H18: at (-2.116, -1.875, 0.441); relaxed (-2.077, -1.868, 0.451); force (-0.208, -0.253, 0.155); work (-0.004)
H19: at (-1.235, 2.182, -0.585); relaxed (-1.246, 2.194, -0.613); force (-0.092, -0.391, 0.129); work (-0.004)
H20: at (1.150, 1.630, -0.790); relaxed (1.160, 1.644, -0.828); force (1.372, 1.810, -0.648); work (0.032)

Sum of the work: 1.098 eV. Energy above the relaxed shape: 1.121 eV

N/C=C/C=C/C=C/C1CCC1

N1: at (-4.342, -2.734, 3.412); relaxed (-4.342, -2.734, 3.412); force (-0.026, 0.007, 0.023); work (0.000)
C2: at (-3.686, -1.717, 2.735); relaxed (-3.686, -1.717, 2.735); force (0.004, 0.010, -0.007); work (0.000)
C3: at (-2.503, -1.836, 2.105); relaxed (-2.503, -1.836, 2.105); force (-0.008, -0.001, 0.007); work (0.000)
C4: at (-1.914, -0.765, 1.343); relaxed (-1.914, -0.765, 1.343); force (-0.008, -0.021, 0.013); work (0.000)
C5: at (-0.729, -0.840, 0.703); relaxed (-0.729, -0.840, 0.703); force (0.023, 0.033, -0.027); work (0.000)
C6: at (-0.157, 0.259, -0.043); relaxed (-0.157, 0.259, -0.043); force (-0.005, -0.003, 0.000); work (0.000)
C7: at (1.020, 0.208, -0.689); relaxed (1.020, 0.208, -0.689); force (0.008, -0.031, -0.065); work (0.000)
C8: at (1.619, 1.332, -1.448); relaxed (1.619, 1.332, -1.448); force (-0.411, 0.314, -0.924); work (0.000)
C9: at (3.082, 1.750, -1.140); relaxed (3.082, 1.750, -1.140); force (-0.374, -0.421, -0.717); work (0.000)
C10: at (3.281, 2.020, -2.646); relaxed (3.281, 2.020, -2.646); force (-0.955, 0.050, -0.609); work (0.000)
C11: at (1.992, 1.126, -3.009); relaxed (2.075, 1.094, -2.913); force (6.494, -2.759, 7.187); work (0.659)
H12: at (-3.765, -3.517, 3.670); relaxed (-3.765, -3.517, 3.670); force (0.000, -0.001, 0.002); work (0.000)
H13: at (-4.938, -2.437, 4.165); relaxed (-4.938, -2.437, 4.165); force (0.018, -0.009, -0.025); work (0.000)
H14: at (-4.238, -0.787, 2.679); relaxed (-4.238, -0.787, 2.679); force (0.000, -0.001, 0.004); work (0.000)
H15: at (-1.961, -2.774, 2.162); relaxed (-1.961, -2.774, 2.162); force (0.007, -0.003, -0.004); work (0.000)
H16: at (-2.472, 0.165, 1.292); relaxed (-2.472, 0.165, 1.292); force (-0.008, 0.014, 0.004); work (0.000)
H17: at (-0.161, -1.763, 0.741); relaxed (-0.161, -1.763, 0.741); force (0.007, -0.012, 0.001); work (0.000)
H18: at (-0.731, 1.181, -0.070); relaxed (-0.731, 1.181, -0.070); force (0.011, -0.011, 0.001); work (0.000)
H19: at (1.594, -0.716, -0.662); relaxed (1.594, -0.716, -0.662); force (-0.003, 0.001, 0.001); work (0.000)
H20: at (0.968, 2.207, -1.404); relaxed (0.968, 2.207, -1.404); force (-0.014, 0.030, 0.196); work (0.000)
H21: at (3.659, 0.883, -0.817); relaxed (3.659, 0.883, -0.817); force (0.013, 0.003, 0.010); work (0.000)
H22: at (3.237, 2.565, -0.436); relaxed (3.237, 2.565, -0.436); force (-0.050, -0.016, -0.080); work (0.000)
H23: at (3.047, 3.053, -2.896); relaxed (3.047, 3.053, -2.896); force (0.162, 0.117, 0.078); work (0.000)
H24: at (4.237, 1.755, -3.090); relaxed (4.237, 1.755, -3.090); force (-0.054, -0.060, -0.065); work (0.000)
H25: at (1.380, 1.355, -3.708); relaxed (1.380, 1.355, -3.708); force (-4.005, 1.566, -4.537); work (0.000)
H26: at (2.396, 0.059, -3.044); relaxed (2.396, 0.059, -3.044); force (-0.826, 1.199, -0.469); work (0.000)

Sum of the work: 0.659 eV. Energy above the relaxed shape: 0.608 eV

CCCC[C@@H](Cl)C(C)=O

C1: at (2.570, 2.306, -0.310); relaxed (2.570, 2.306, -0.310); force (0.042, -0.020, 0.112); work (0.000)
C2: at (1.443, 1.455, 0.256); relaxed (1.443, 1.455, 0.256); force (0.430, -0.470, 2.131); work (0.000)
C3: at (1.276, 0.150, -0.512); relaxed (1.276, 0.150, -0.512); force (0.020, -0.019, 0.151); work (0.000)
C4: at (0.237, -0.792, 0.087); relaxed (0.237, -0.792, 0.087); force (-0.005, 0.014, -0.007); work (0.000)
C5: at (-1.165, -0.201, 0.194); relaxed (-1.165, -0.201, 0.194); force (0.017, 0.001, 0.015); work (0.000)
Cl6: at (-1.771, 0.309, -1.413); relaxed (-1.771, 0.309, -1.413); force (-0.007, 0.007, -0.011); work (0.000)
C7: at (-2.094, -1.216, 0.848); relaxed (-2.094, -1.216, 0.848); force (0.004, 0.002, 0.015); work (0.000)
C8: at (-2.824, -2.208, -0.011); relaxed (-2.824, -2.208, -0.011); force (-0.010, 0.017, -0.001); work (0.000)
O9: at (-2.169, -1.217, 2.056); relaxed (-2.169, -1.217, 2.056); force (-0.002, 0.001, -0.005); work (0.000)
H10: at (3.521, 1.776, -0.258); relaxed (3.521, 1.776, -0.258); force (-0.005, 0.003, -0.003); work (0.000)
H11: at (2.382, 2.548, -1.356); relaxed (2.382, 2.548, -1.356); force (-0.027, -0.009, -0.004); work (0.000)
H12: at (2.677, 3.241, 0.237); relaxed (2.677, 3.241, 0.237); force (-0.005, -0.013, -0.012); work (0.000)
H13: at (0.513, 2.026, 0.221); relaxed (0.513, 2.026, 0.221); force (0.018, -0.024, 0.104); work (0.000)
H14: at (1.656, 1.213, 1.415); relaxed (1.636, 1.235, 1.309); force (-0.478, 0.518, -2.455); work (0.141)
H15: at (2.233, -0.376, -0.533); relaxed (2.233, -0.376, -0.533); force (-0.005, 0.000, -0.009); work (0.000)
H16: at (1.016, 0.369, -1.549); relaxed (1.016, 0.369, -1.549); force (0.000, 0.024, 0.008); work (0.000)
H17: at (0.187, -1.710, -0.501); relaxed (0.187, -1.710, -0.501); force (0.001, -0.011, -0.011); work (0.000)
H18: at (0.528, -1.068, 1.104); relaxed (0.528, -1.068, 1.104); force (0.007, 0.007, -0.012); work (0.000)
H19: at (-1.165, 0.688, 0.818); relaxed (-1.165, 0.688, 0.818); force (-0.003, -0.003, 0.000); work (0.000)
H20: at (-2.184, -2.579, -0.810); relaxed (-2.184, -2.579, -0.810); force (0.004, -0.009, -0.009); work (0.000)
H21: at (-3.671, -1.714, -0.487); relaxed (-3.671, -1.714, -0.487); force (0.008, -0.006, 0.000); work (0.000)
H22: at (-3.178, -3.022, 0.612); relaxed (-3.178, -3.022, 0.612); force (-0.005, -0.008, 0.004); work (0.000)

Sum of the work: 0.141 eV. Energy above the relaxed shape: 0.155 eV